Enthalpies of isomers (computed, isolated molecules, 298.15 K)

C15H18O2 (±1.1 kJ/mol):

isomer                             enthalpy above the lowest of these (kJ/mol)
C=CO[C@@H](/C=C/Cc1ccccc1)CC(C)=O  0.0
C=CO[C@@H](/C=C\Cc1ccccc1)CC(C)=O  5.5

C4H6FN3OS (±1.9 kJ/mol):

isomer             enthalpy above the lowest of these (kJ/mol)
OCCn1nnc(F)c1S     0.0
CSc1[nH]c(NO)nc1F  23.6
CNc1nc(F)c(NO)s1   49.4

C8H7NO2 (±2 kJ/mol):

isomer                         enthalpy above the lowest of these (kJ/mol)
NC(=O)c1ccc(C=O)cc1            0.0
Oc1ccc2c(O)c[nH]c2c1           56.7
N#CCOc1cccc(O)c1               126.6
O=C=C(CO)c1ccncc1              154.9
NC(=O)C=C=Cc1ccco1             197.5
C#Cc1ccc(OC(C)=O)[nH]1         204.6
C=Cc1ccccc1[N+](=O)[O-]        358.2
O=[N+]([O-])[C@@H]1Cc2ccccc21  393.9

C8H11BrO2Si (±2 kJ/mol):

isomer                     enthalpy above the lowest of these (kJ/mol)
COc1ccc(CO[SiH2]Br)cc1     0.0
C[Si](C)(CC=O)c1cc(Br)co1  159.9

C14H22ClFN2O2S (±1.3 kJ/mol):

isomer                                              enthalpy above the lowest of these (kJ/mol)
CO[C@@]1(CCO)C[C@H](Cc2snc(Cl)c2N(C)C)[C@H](F)C1    0.0
CO[C@@]1(CCO)C[C@@H](Cc2snc(Cl)c2N(C)C)[C@H](F)C1   4.6
CO[C@@]1(CCO)C[C@@H](Cc2snc(Cl)c2N(C)C)[C@@H](F)C1  5.0
CO[C@@]1(CCO)C[C@H](Cc2snc(Cl)c2N(C)C)[C@@H](F)C1   8.9

C10H16OS (±0.9 kJ/mol):

isomer                     enthalpy above the lowest of these (kJ/mol)
C=C[C@@H](S)OC/C=C/C1CCC1  0.0
C=C[C@@H](S)OC/C=C\C1CCC1  9.0